Reaction energies (calculated, isolated molecules, 298.15 K, ±0.03 eV):

reaction	ΔH (eV)
FN1CCOC(S)C1 + ClCl (chlorine) = FN1CCOC(S)C1Cl + Cl (hydrogen chloride)	-1.157
FN1CCOC(S)C1 + ClCl (chlorine) = FN1CC(S)OC(Cl)C1 + Cl (hydrogen chloride)	-1.293